Relaxed molecules, calculated positions (Å). Atoms in the order of the SMILES, hydrogens last

**CC(=O)NCC(=O)C(=O)CO**

atom x y z
C1 -0.09 2.04 -1.86
C2 -0.03 1.48 -0.48
O3 -1.03 1.21 0.18
N4 1.20 1.24 0.03
C5 1.32 0.61 1.33
C6 0.33 -0.51 1.57
O7 -0.07 -0.78 2.68
C8 -0.05 -1.40 0.40
O9 0.76 -1.63 -0.48
C10 -1.41 -2.04 0.41
O11 -1.59 -2.86 -0.71
H12 -0.49 1.27 -2.53
H13 0.87 2.37 -2.23
H14 -0.79 2.88 -1.87
H15 2.00 1.28 -0.57
H16 1.17 1.33 2.14
H17 2.33 0.19 1.42
H18 -1.51 -2.60 1.34
H19 -2.15 -1.23 0.44
H20 -0.76 -2.84 -1.20

Double bonds: C2=O3, C6=O7, C8=O9

**COC(=O)[C@@H]1CC[C@H](c2ccc(F)cc2)C1=O**

atom x y z
C1 3.12 -2.90 1.74
O2 2.61 -2.63 0.42
C3 1.93 -1.48 0.32
O4 1.76 -0.72 1.24
C5 1.41 -1.26 -1.07
C6 1.92 0.07 -1.65
C7 0.92 1.13 -1.16
C8 -0.44 0.43 -1.25
C9 -1.52 0.97 -0.36
C10 -1.35 0.99 1.03
C11 -2.34 1.49 1.86
C12 -3.50 1.97 1.29
F13 -4.46 2.46 2.10
C14 -3.71 1.97 -0.07
C15 -2.71 1.46 -0.89
C16 -0.11 -1.04 -0.97
O17 -0.91 -1.91 -0.72
H18 3.66 -3.84 1.65
H19 2.31 -2.98 2.45
H20 3.79 -2.10 2.05
H21 1.62 -2.13 -1.68
H22 1.90 0.00 -2.74
H23 2.94 0.29 -1.35
H24 0.96 2.04 -1.76
H25 1.14 1.38 -0.13
H26 -0.79 0.45 -2.28
H27 -0.44 0.59 1.46
H28 -2.22 1.50 2.94
H29 -4.64 2.35 -0.48
H30 -2.86 1.45 -1.97

Double bonds: C3=O4, C16=O17
Aromatic bonds: C9:C10, C9:C15, C10:C11, C11:C12, C12:C14, C14:C15

C8 [C@H]: H26, C9, C16 anticlockwise seen from C7

**CC(=O)NCC(=S)c1ccc(C#N)cc1**

atom x y z
C1 0.50 -1.89 2.97
C2 0.62 -0.48 2.46
O3 1.70 0.07 2.32
N4 -0.55 0.14 2.15
C5 -0.62 1.51 1.69
C6 -1.26 1.61 0.32
S7 -2.62 2.50 0.15
C8 -0.62 0.90 -0.80
C9 -1.33 0.63 -1.97
C10 -0.74 -0.03 -3.03
C11 0.60 -0.41 -2.94
C12 1.22 -1.09 -4.04
N13 1.72 -1.65 -4.93
C14 1.33 -0.15 -1.78
C15 0.72 0.50 -0.72
H16 1.11 -1.99 3.87
H17 0.90 -2.56 2.22
H18 -0.52 -2.18 3.20
H19 -1.41 -0.35 2.33
H20 0.41 1.88 1.67
H21 -1.19 2.12 2.38
H22 -2.37 0.93 -2.03
H23 -1.30 -0.24 -3.93
H24 2.37 -0.45 -1.72
H25 1.30 0.68 0.17

Double bonds: C2=O3, C6=S7
Triple bond: C12#N13
Aromatic bonds: C8:C9, C8:C15, C9:C10, C10:C11, C11:C14, C14:C15

**O=[N+]([O-])c1ccc([C@@H]2C[C@@H]2/C=C/[SiH3])cc1**

atom x y z
O1 1.52 2.83 -3.96
N2 1.79 2.84 -2.76
O3 2.26 3.80 -2.16
C4 1.53 1.62 -2.00
C5 1.82 1.60 -0.64
C6 1.56 0.44 0.07
C7 1.03 -0.69 -0.56
C8 0.77 -1.92 0.24
C9 -0.42 -2.78 -0.02
C10 -0.37 -1.95 1.25
C11 -1.26 -0.79 1.37
C12 -1.76 -0.33 2.53
Si13 -2.87 1.15 2.60
C14 0.76 -0.63 -1.92
C15 1.01 0.52 -2.66
H16 2.22 2.48 -0.17
H17 1.76 0.41 1.13
H18 1.66 -2.43 0.57
H19 -0.32 -3.85 0.07
H20 -1.12 -2.45 -0.77
H21 -0.17 -2.48 2.17
H22 -1.51 -0.28 0.45
H23 -1.50 -0.86 3.44
H24 -3.08 1.64 1.23
H25 -4.18 0.80 3.20
H26 -2.28 2.22 3.43
H27 0.35 -1.50 -2.42
H28 0.80 0.57 -3.71

Double bonds: O1=N2, C11=C12
Aromatic bonds: C4:C5, C4:C15, C5:C6, C6:C7, C7:C14, C14:C15

C11=C12 E: C10 and Si13 on opposite sides

**CC(C)(C)[C@@H](C=O)/C=C\C(N)=O**

atom x y z
C1 -0.69 -0.36 -1.59
C2 -0.68 -1.07 -0.23
C3 -2.11 -1.51 0.10
C4 0.23 -2.29 -0.29
C5 -0.19 -0.05 0.86
C6 -0.38 -0.66 2.23
O7 0.49 -1.22 2.86
C8 1.24 0.34 0.68
C9 1.71 1.49 0.17
C10 0.90 2.63 -0.32
N11 1.64 3.68 -0.76
O12 -0.32 2.66 -0.35
H13 -1.03 -1.06 -2.35
H14 -1.35 0.50 -1.57
H15 0.30 -0.02 -1.86
H16 -2.77 -0.66 0.24
H17 -2.50 -2.11 -0.72
H18 -2.15 -2.13 1.00
H19 -0.18 -3.01 -1.00
H20 0.32 -2.78 0.68
H21 1.23 -2.02 -0.63
H22 -0.84 0.82 0.79
H23 -1.40 -0.58 2.65
H24 1.96 -0.39 1.02
H25 2.79 1.61 0.12
H26 2.64 3.70 -0.67
H27 1.16 4.51 -1.06

Double bonds: C6=O7, C8=C9, C10=O12

C5 [C@@H]: H22, C6, C8 clockwise seen from C2
C8=C9 Z: C5 and C10 on the same side

**C#C/C=C/C=C/C=C\CF**

atom x y z
C1 -2.57 -3.14 -3.48
C2 -2.40 -2.45 -2.50
C3 -2.22 -1.66 -1.34
C4 -1.07 -1.02 -1.05
C5 -0.89 -0.22 0.14
C6 0.26 0.41 0.45
C7 0.41 1.21 1.65
C8 1.53 1.83 2.06
C9 2.85 1.81 1.37
F10 3.32 3.12 1.25
H11 -2.72 -3.74 -4.34
H12 -3.06 -1.58 -0.66
H13 -0.23 -1.10 -1.73
H14 -1.74 -0.14 0.82
H15 1.10 0.32 -0.23
H16 -0.47 1.29 2.27
H17 1.50 2.40 2.99
H18 3.59 1.26 1.96
H19 2.80 1.39 0.37

Double bonds: C3=C4, C5=C6, C7=C8
Triple bond: C1#C2

C3=C4 E: C2 and C5 on opposite sides
C5=C6 E: C4 and C7 on opposite sides
C7=C8 Z: C6 and C9 on the same side